**Computed bond strengths (isolated molecules, 298.15 K, machine-learned potential, ±2 kJ/mol)**

C=C(C)C(C)(OC)OC

{"bond": "C-H", "radicals_formed": "[CH]=C(C)C(C)(OC)OC + [H]", "bond_dissociation_enthalpy_kj_per_mol": 467}
{"bond": "C-H", "radicals_formed": "[CH2]C(OC)(OC)C(=C)C + [H]", "bond_dissociation_enthalpy_kj_per_mol": 429}
{"bond": "C-C", "radicals_formed": "C=[C]C(C)(OC)OC + [CH3]", "bond_dissociation_enthalpy_kj_per_mol": 424}
{"bond": "C-H", "radicals_formed": "[CH2]OC(C)(OC)C(=C)C + [H]", "bond_dissociation_enthalpy_kj_per_mol": 402}
{"bond": "C-C", "radicals_formed": "C=[C]C + CO[C](C)OC", "bond_dissociation_enthalpy_kj_per_mol": 397}
{"bond": "C-H", "radicals_formed": "[CH2]C(=C)C(C)(OC)OC + [H]", "bond_dissociation_enthalpy_kj_per_mol": 369}
{"bond": "C-O", "radicals_formed": "C=C(C)C(C)([O])OC + [CH3]", "bond_dissociation_enthalpy_kj_per_mol": 349}
{"bond": "C-O", "radicals_formed": "C=C(C)[C](C)OC + C[O]", "bond_dissociation_enthalpy_kj_per_mol": 327}
{"bond": "C-C", "radicals_formed": "C=C(C)[C](OC)OC + [CH3]", "bond_dissociation_enthalpy_kj_per_mol": 325}

C=C(C)C(CP(C)C)(OC)OC

{"bond": "C-H", "radicals_formed": "[CH]=C(C)C(CP(C)C)(OC)OC + [H]", "bond_dissociation_enthalpy_kj_per_mol": 472}
{"bond": "C-C", "radicals_formed": "C=[C]C(CP(C)C)(OC)OC + [CH3]", "bond_dissociation_enthalpy_kj_per_mol": 428}
{"bond": "C-H", "radicals_formed": "[CH2]P(C)CC(OC)(OC)C(=C)C + [H]", "bond_dissociation_enthalpy_kj_per_mol": 406}
{"bond": "C-H", "radicals_formed": "[CH2]OC(CP(C)C)(OC)C(=C)C + [H]", "bond_dissociation_enthalpy_kj_per_mol": 404}
{"bond": "C-H", "radicals_formed": "C=C(C)C([CH]P(C)C)(OC)OC + [H]", "bond_dissociation_enthalpy_kj_per_mol": 396}
{"bond": "C-C", "radicals_formed": "C=[C]C + CO[C](CP(C)C)OC", "bond_dissociation_enthalpy_kj_per_mol": 393}
{"bond": "C-H", "radicals_formed": "[CH2]C(=C)C(CP(C)C)(OC)OC + [H]", "bond_dissociation_enthalpy_kj_per_mol": 375}
{"bond": "C-O", "radicals_formed": "C=C(C)C([O])(CP(C)C)OC + [CH3]", "bond_dissociation_enthalpy_kj_per_mol": 351}
{"bond": "C-O", "radicals_formed": "C=C(C)[C](CP(C)C)OC + C[O]", "bond_dissociation_enthalpy_kj_per_mol": 322}
{"bond": "C-P", "radicals_formed": "C=C(C)C(C[P]C)(OC)OC + [CH3]", "bond_dissociation_enthalpy_kj_per_mol": 310}
{"bond": "C-P", "radicals_formed": "[CH2]C(OC)(OC)C(=C)C + C[P]C", "bond_dissociation_enthalpy_kj_per_mol": 308}
{"bond": "C-C", "radicals_formed": "C=C(C)[C](OC)OC + [CH2]P(C)C", "bond_dissociation_enthalpy_kj_per_mol": 301}

C=C(C)CC(OC)(OC)OC(C)=O

{"bond": "C-H", "radicals_formed": "[CH]=C(C)CC(OC)(OC)OC(C)=O + [H]", "bond_dissociation_enthalpy_kj_per_mol": 472}
{"bond": "C-H", "radicals_formed": "[CH2]C(=O)OC(CC(=C)C)(OC)OC + [H]", "bond_dissociation_enthalpy_kj_per_mol": 425}
{"bond": "C-C", "radicals_formed": "C=[C]CC(OC)(OC)OC(C)=O + [CH3]", "bond_dissociation_enthalpy_kj_per_mol": 419}
{"bond": "C-C", "radicals_formed": "C=[C]C + [CH2]C(OC)(OC)OC(C)=O", "bond_dissociation_enthalpy_kj_per_mol": 419}
{"bond": "C-O", "radicals_formed": "C=C(C)CC([O])(OC)OC + C[C]=O", "bond_dissociation_enthalpy_kj_per_mol": 413}
{"bond": "C-H", "radicals_formed": "[CH2]OC(CC(=C)C)(OC)OC(C)=O + [H]", "bond_dissociation_enthalpy_kj_per_mol": 412}
{"bond": "C-C", "radicals_formed": "C=C(C)CC(OC)(OC)O[C]=O + [CH3]", "bond_dissociation_enthalpy_kj_per_mol": 383}
{"bond": "C-H", "radicals_formed": "C=C(C)[CH]C(OC)(OC)OC(C)=O + [H]", "bond_dissociation_enthalpy_kj_per_mol": 380}
{"bond": "C-O", "radicals_formed": "C=C(C)C[C](OC)OC(C)=O + C[O]", "bond_dissociation_enthalpy_kj_per_mol": 378}
{"bond": "C-O", "radicals_formed": "C=C(C)C[C](OC)OC + CC([O])=O", "bond_dissociation_enthalpy_kj_per_mol": 378}
{"bond": "C-H", "radicals_formed": "[CH2]C(=C)CC(OC)(OC)OC(C)=O + [H]", "bond_dissociation_enthalpy_kj_per_mol": 371}
{"bond": "C-O", "radicals_formed": "C=C(C)CC([O])(OC)OC(C)=O + [CH3]", "bond_dissociation_enthalpy_kj_per_mol": 357}
{"bond": "C-C", "radicals_formed": "[CH2]C(=C)C + CO[C](OC)OC(C)=O", "bond_dissociation_enthalpy_kj_per_mol": 321}

C=C(C)CC(OC)(OC)c1ccc(N)cc1

{"bond": "C-H", "radicals_formed": "C=C(C)CC(OC)(OC)c1c[c]c(N)cc1 + [H]", "bond_dissociation_enthalpy_kj_per_mol": 473}
{"bond": "C-H", "radicals_formed": "C=C(C)CC(OC)(OC)c1[c]cc(N)cc1 + [H]", "bond_dissociation_enthalpy_kj_per_mol": 471}
{"bond": "C-H", "radicals_formed": "[CH]=C(C)CC(OC)(OC)c1ccc(N)cc1 + [H]", "bond_dissociation_enthalpy_kj_per_mol": 469}
{"bond": "C-N", "radicals_formed": "C=C(C)CC(OC)(OC)c1cc[c]cc1 + [NH2]", "bond_dissociation_enthalpy_kj_per_mol": 436}
{"bond": "C-C", "radicals_formed": "C=C(C)C[C](OC)OC + Nc1cc[c]cc1", "bond_dissociation_enthalpy_kj_per_mol": 421}
{"bond": "C-C", "radicals_formed": "C=[C]C + [CH2]C(OC)(OC)c1ccc(N)cc1", "bond_dissociation_enthalpy_kj_per_mol": 414}
{"bond": "C-C", "radicals_formed": "C=[C]CC(OC)(OC)c1ccc(N)cc1 + [CH3]", "bond_dissociation_enthalpy_kj_per_mol": 413}
{"bond": "C-H", "radicals_formed": "[CH2]OC(CC(=C)C)(OC)c1ccc(N)cc1 + [H]", "bond_dissociation_enthalpy_kj_per_mol": 406}
{"bond": "N-H", "radicals_formed": "C=C(C)CC(OC)(OC)c1ccc([NH])cc1 + [H]", "bond_dissociation_enthalpy_kj_per_mol": 379}
{"bond": "C-H", "radicals_formed": "[CH2]C(=C)CC(OC)(OC)c1ccc(N)cc1 + [H]", "bond_dissociation_enthalpy_kj_per_mol": 371}
{"bond": "C-H", "radicals_formed": "C=C(C)[CH]C(OC)(OC)c1ccc(N)cc1 + [H]", "bond_dissociation_enthalpy_kj_per_mol": 367}
{"bond": "C-O", "radicals_formed": "C=C(C)CC([O])(OC)c1ccc(N)cc1 + [CH3]", "bond_dissociation_enthalpy_kj_per_mol": 344}
{"bond": "C-O", "radicals_formed": "C=C(C)C[C](OC)c1ccc(N)cc1 + C[O]", "bond_dissociation_enthalpy_kj_per_mol": 333}
{"bond": "C-C", "radicals_formed": "[CH2]C(=C)C + CO[C](OC)c1ccc(N)cc1", "bond_dissociation_enthalpy_kj_per_mol": 278}